**Conformers (calculated, isolated molecules, atoms numbered as in the SMILES, hydrogens last, ±0.1 kcal/mol)**

CC[C@@H]1N[C@@H](O)[C@@]2(Cl)C[C@@H](SC)CN[C@H]2S1

conformer: shape | relative energy (kcal/mol)
1: C1-C2-C3-N4 -53°; N4-C5-O6-H25 -179°; C9-C10-S11-C12 54°; C2 on C3 axial; O6 on C5 equatorial; Cl8 on C7 equatorial; C9 on C7 axial; N14 on C15 equatorial; C5 on C7 equatorial; Cl8 on C7 axial; S11 on C10 equatorial; S16 on C15 axial | 0.00
2: C1-C2-C3-N4 -53°; N4-C5-O6-H25 -179°; C9-C10-S11-C12 -166°; C2 on C3 axial; O6 on C5 equatorial; Cl8 on C7 equatorial; C9 on C7 axial; N14 on C15 equatorial; C5 on C7 equatorial; Cl8 on C7 axial; S11 on C10 equatorial; S16 on C15 axial | 0.05
3: C1-C2-C3-N4 -167°; N4-C5-O6-H25 -179°; C9-C10-S11-C12 -166°; C2 on C3 axial; O6 on C5 equatorial; Cl8 on C7 equatorial; C9 on C7 axial; N14 on C15 equatorial; C5 on C7 equatorial; Cl8 on C7 axial; S11 on C10 equatorial; S16 on C15 axial | 0.37
4: C1-C2-C3-N4 62°; N4-C5-O6-H25 -57°; C9-C10-S11-C12 -166° | 2.46
5: C1-C2-C3-N4 55°; N4-C5-O6-H25 -47°; C9-C10-S11-C12 -74° | 2.69

CC[C@@H]1N[C@@H](O)[C@@]2(Cl)C[C@H](SC)CN[C@@H]2S1

1: C1-C2-C3-N4 -65°; N4-C5-O6-H25 -46°; C9-C10-S11-C12 68°; C2 on C3 equatorial; O6 on C5 axial; Cl8 on C7 axial; C9 on C7 equatorial; N14 on C15 equatorial; C5 on C7 equatorial; Cl8 on C7 axial; S11 on C10 axial; S16 on C15 equatorial | 0.00
2: C1-C2-C3-N4 -64°; N4-C5-O6-H25 -46°; C9-C10-S11-C12 -101°; C2 on C3 equatorial; O6 on C5 axial; Cl8 on C7 axial; C9 on C7 equatorial; N14 on C15 equatorial; C5 on C7 equatorial; Cl8 on C7 axial; S11 on C10 axial; S16 on C15 equatorial | 0.54
3: C1-C2-C3-N4 -65°; N4-C5-O6-H25 -49°; C9-C10-S11-C12 162° | 0.59
4: C1-C2-C3-N4 -64°; N4-C5-O6-H25 -48°; C9-C10-S11-C12 164° | 0.60
5: C1-C2-C3-N4 -173°; N4-C5-O6-H25 -48°; C9-C10-S11-C12 -72° | 0.97

CC[C@@H]1N[C@@H](O)[C@]2(Cl)C[C@@H](SC)CN[C@H]2S1

1: C1-C2-C3-N4 -178°; N4-C5-O6-H25 74°; C9-C10-S11-C12 -156° | 0.00
2: C1-C2-C3-N4 -70°; N4-C5-O6-H25 -32°; C9-C10-S11-C12 -155° | 0.57
3: C1-C2-C3-N4 -68°; N4-C5-O6-H25 75°; C9-C10-S11-C12 -49° | 1.17
4: C1-C2-C3-N4 -180°; N4-C5-O6-H25 -30°; C9-C10-S11-C12 -47° | 1.60
5: C1-C2-C3-N4 52°; N4-C5-O6-H25 74°; C9-C10-S11-C12 -48° | 1.89

c1cnc(CCC[C@@H]2CCCC[C@H]3CCC[C@H]3C2)cn1

1: N3-C4-C5-C6 94°; C4-C5-C6-C7 -58°; C5-C6-C7-C8 91°; C6-C7-C8-C9 -160° | 0.00
2: N3-C4-C5-C6 -117°; C4-C5-C6-C7 68°; C5-C6-C7-C8 -76°; C6-C7-C8-C9 -59° | 0.36
3: N3-C4-C5-C6 -97°; C4-C5-C6-C7 58°; C5-C6-C7-C8 -92°; C6-C7-C8-C9 -71° | 0.50
4: N3-C4-C5-C6 111°; C4-C5-C6-C7 -62°; C5-C6-C7-C8 82°; C6-C7-C8-C9 -179° | 1.10

N[C@@H]1C=CCC[C@H]1c1ccncc1

1: H14-N1-C2-C3 180°; C6-C7-C8-C9 60° | 0.00
2: H14-N1-C2-C3 50°; C6-C7-C8-C9 56° | 1.19
3: H14-N1-C2-C3 -177°; C6-C7-C8-C9 95° | 1.57
4: H14-N1-C2-C3 -158°; C6-C7-C8-C9 98° | 1.83
5: H14-N1-C2-C3 179°; C6-C7-C8-C9 172° | 4.11

COCCSCC(F)(F)F

1: C1-O2-C3-C4 180°; O2-C3-C4-S5 -68°; C3-C4-S5-C6 80°; C4-S5-C6-C7 86°; S5-C6-C7-F8 62° | 0.00
2: C1-O2-C3-C4 -175°; O2-C3-C4-S5 79°; C3-C4-S5-C6 -63°; C4-S5-C6-C7 110°; S5-C6-C7-F8 63° | 1.01
3: C1-O2-C3-C4 -179°; O2-C3-C4-S5 -179°; C3-C4-S5-C6 79°; C4-S5-C6-C7 86°; S5-C6-C7-F8 60° | 1.43
4: C1-O2-C3-C4 177°; O2-C3-C4-S5 -66°; C3-C4-S5-C6 77°; C4-S5-C6-C7 153°; S5-C6-C7-F8 -64° | 1.89
5: C1-O2-C3-C4 -179°; O2-C3-C4-S5 -176°; C3-C4-S5-C6 -74°; C4-S5-C6-C7 108°; S5-C6-C7-F8 179° | 1.99

19
COCCSCC(F)(F)F conformer 1, 0.00 kcal/mol
C -0.4341 -1.8659 2.0618
O -0.2148 -1.0721 0.9169
C -1.3599 -1.0242 0.0950
C -1.0720 -0.1633 -1.1126
S -0.8602 1.5957 -0.7469
C 0.8395 1.6434 -0.1554
C 1.8670 1.7748 -1.2502
F 1.7287 2.9048 -1.9462
F 3.1015 1.7820 -0.7244
F 1.8194 0.7605 -2.1234
H 0.4860 -1.8665 2.6384
H -1.2439 -1.4578 2.6727
H -0.6858 -2.8935 1.7836
H -1.6212 -2.0385 -0.2355
H -2.2087 -0.6175 0.6565
H -1.9262 -0.2034 -1.7886
H -0.2027 -0.5315 -1.6531
H 1.0526 0.7532 0.4295
H 0.9348 2.5199 0.4820

19
COCCSCC(F)(F)F conformer 2, 1.01 kcal/mol
C -0.0144 0.2799 -2.3599
O -0.2546 -0.4843 -1.1983
C -1.4599 -0.1046 -0.5716
C -1.5941 -0.8727 0.7237
S -0.6266 -0.2678 2.1266
C 1.0690 -0.4713 1.5417
C 1.7554 0.8416 1.2587
F 1.8848 1.5796 2.3671
F 2.9915 0.6205 0.7852
F 1.1177 1.5918 0.3578
H 0.9234 -0.0632 -2.7861
H 0.0667 1.3420 -2.1165
H -0.8161 0.1416 -3.0912
H -1.4681 0.9738 -0.3813
H -2.3068 -0.3465 -1.2270
H -1.3748 -1.9258 0.5500
H -2.6215 -0.8006 1.0815
H 1.0748 -1.0604 0.6300
H 1.6535 -0.9737 2.3094

19
COCCSCC(F)(F)F conformer 3, 1.43 kcal/mol
C 1.3076 2.9423 1.1023
O 0.5211 1.8123 1.4045
C -0.0992 1.2892 0.2545
C -0.9390 0.1063 0.6842
S -1.7733 -0.6860 -0.7080
C -0.4317 -1.6608 -1.4068
C -0.2645 -3.0212 -0.7744
F -1.3537 -3.7768 -0.9070
F 0.7500 -3.6770 -1.3576
F 0.0165 -2.9441 0.5309
H 1.7455 3.2901 2.0326
H 2.1070 2.6897 0.3993
H 0.6988 3.7409 0.6685
H -0.7318 2.0454 -0.2238
H 0.6585 0.9832 -0.4785
H -1.7345 0.4394 1.3488
H -0.3386 -0.6219 1.2236
H 0.5166 -1.1326 -1.3334
H -0.6552 -1.8184 -2.4599

19
COCCSCC(F)(F)F conformer 4, 1.89 kcal/mol
C -0.2290 -0.2252 2.7638
O 0.2335 -0.0148 1.4482
C 1.0425 -1.0815 1.0091
C 1.4523 -0.8269 -0.4220
S 0.0925 -0.8663 -1.6087
C -0.6545 0.7484 -1.2830
C -1.3604 1.2648 -2.5086
F -0.5261 1.5031 -3.5220
F -2.2903 0.4094 -2.9484
F -1.9832 2.4186 -2.2294
H -0.8432 0.6285 3.0335
H 0.6052 -0.3053 3.4665
H -0.8294 -1.1372 2.8254
H 1.9376 -1.1565 1.6408
H 0.4929 -2.0267 1.0792
H 2.1302 -1.6159 -0.7472
H 1.9786 0.1238 -0.5070
H 0.1223 1.4630 -1.0206
H -1.3714 0.6967 -0.4696